**Reaction enthalpies from bond strengths (computed, gas phase, 298.15 K, bond dissociation enthalpies in kcal/mol, from a machine-learned potential, ±0.5 kcal/mol)**

CNC(=O)OCC=O + hydrogen ([H][H]) → formaldehyde (C=O) + CNC(=O)OC; broken C-C in CNC(=O)OCC=O 80.9, H-H in hydrogen ([H][H]) 104.1; formed C-H in formaldehyde (C=O) 88.1, C-H in CNC(=O)OC 99.0; ΔH 185.0 - 187.1 = -2.1 kcal/mol